Isomers (computed, gas phase, 298.15 K)

**C9H10ClNO (±0.5 kcal/mol)**

isomer	ΔH relative to the lowest isomer listed (kcal/mol)
O=C(Cc1ccccc1)NCCl	0.0
CNC(=O)Cc1ccc(Cl)cc1	0.8
O=C(CCl)NCc1ccccc1	1.9
Nc1ccc(CC(=O)CCl)cc1	10.6
O=C(CCCl)Cc1ccncc1	15.6

**C12H21NO (±0.6 kcal/mol)**

isomer	ΔH relative to the lowest isomer listed (kcal/mol)
CC(=O)N[C@H]1CC[C@@H]2CCC[C@@H]2CC1	0.0
CC(=O)N[C@@H]1CC[C@H](C2CCC2)CC1	14.9
CC(=O)[C@H]1NCC[C@H]2CCCCC[C@H]21	16.6
C1COC[C@H]2CC[C@@H]3CCNC[C@@]32C1	28.4
C1C[C@H]2CN[C@H]3COCC[C@@H]3C[C@H]2C1	28.4
CO[C@H]1CN[C@H]2CCCC[C@]23CC[C@H]13	43.5
C=C[C@H]1C[C@H]2[C@@H]1NCO[C@@H]2C(C)(C)C	50.7
CO[C@H]1[C@H]2CCCCC[C@@H]2[C@H]2CN[C@H]21	52.8

**C5H11FSi (±0.3 kcal/mol)**

isomer	ΔH relative to the lowest isomer listed (kcal/mol)
C=CC[SiH2]CCF	0.0
FCC[SiH2]C1CC1	6.6
C=CCC[SiH2]CF	8.0
FC[SiH2]CC1CC1	13.4
FC[SiH2]C1CCC1	14.0

**C8H9NO5 (±0.6 kcal/mol)**

isomer	ΔH relative to the lowest isomer listed (kcal/mol)
CC(=O)[C@H]1C(=O)NC(=O)[C@@H]1CC(=O)O	0.0
CC(=O)C[C@H]1C(=O)NC(=O)[C@@H]1C(=O)O	0.2
CC(=O)O[C@H]1C(=O)NC(=O)[C@@H]1C(C)=O	12.2
N#CCCC(=O)OC(=O)CCC(=O)O	19.5
CC(=O)OCC(=O)OC(=O)CCC#N	30.9
COC(=O)CC(=O)OC(=O)CCC#N	31.6
CC(=O)O[C@H]1C(=O)NC(=O)[C@@H]1[C@H]1CO1	41.2
COc1oc(NC(C)=O)cc1C(=O)O	42.0
O=C(C[C@H](O)c1ccco1)C[N+](=O)[O-]	123.5
C#C[C@H]1[C@H](C)OCO[C@@]1(C=O)[N+](=O)[O-]	163.0

**C3H5BrO (±0.2 kcal/mol)**

isomer	ΔH relative to the lowest isomer listed (kcal/mol)
CC(=O)CBr	0.0
C[C@H](Br)C=O	3.6
O=CCCBr	4.6
C/C(Br)=C/O	8.8
C=C(O)CBr	10.1

**C7H10N2O2S (±0.2 kcal/mol)**

isomer	ΔH relative to the lowest isomer listed (kcal/mol)
C#CS[C@H]1CNCO[C@H]1C(N)=O	0.0
C#CS[C@H]1CNCO[C@@H]1C(N)=O	2.0

**C11H20N7OP (±0.3 kcal/mol)**

isomer	ΔH relative to the lowest isomer listed (kcal/mol)
CP(C)[C@H](N1NC[C@@]2(/C=N/O)CCN[C@@H]12)n1ccnn1	0.0
CP(C)[C@H](N1NC[C@]2(/C=N/O)CCN[C@H]12)n1ccnn1	1.8
CP(C)[C@H](N1NC[C@@]2(/C=N/O)CCN[C@H]12)n1ccnn1	14.4
CP(C)[C@H](N1NC[C@]2(/C=N\O)CCN[C@@H]12)n1ccnn1	16.7

**C9H14O2 (±0.5 kcal/mol)**

isomer	ΔH relative to the lowest isomer listed (kcal/mol)
C=C[C@H]1CCCC[C@@H]1C(=O)O	0.0
C=C(C)[C@H]1C(=O)OC[C@@H]1CC	10.0
C=C(C)[C@H]1COC(=O)[C@@H]1CC	10.0
C=C[C@H]1C(=O)OC[C@@H]1C(C)C	13.0
CC[C@H]1C(=O)OC[C@@H]1C1CC1	18.5